Calculated enthalpies of isomers (isolated molecules, 298.15 K):

C14H18N2O6S (±0.3 kcal/mol):

isomer: enthalpy above the lowest of these (kcal/mol)
- COC(=O)[C@H](NC(=O)Nc1ccccc1)O[C@H]1OC[C@H](CO)S1: 0.0
- COC(=O)[C@H](NC(=O)Nc1ccccc1)O[C@@H]1OC[C@H](CO)S1: 0.0
- COC(=O)[C@H](NC(=O)Nc1ccccc1)O[C@@H]1OC[C@@H](CO)S1: 0.3
- COC(=O)[C@H](NC(=O)Nc1ccccc1)O[C@H]1OC[C@@H](CO)S1: 0.9

C13H27NSi (±0.2 kcal/mol):

- C[Si](C)(C)[C@H]1CC[C@H]2CCCC[C@@H]2CN1: 0.0
- C[Si](C)(C)[C@H]1CC[C@@H]2CCCC[C@H]2CN1: 0.4
- C[Si](C)(C)[C@H]1CC[C@@H]2CCCC[C@@H]2CN1: 2.7
- C[Si](C)(C)[C@H]1CC[C@H]2CCCC[C@H]2CN1: 2.9

C10H10O2S (±0.6 kcal/mol):

- CC(=O)CCC(=C=O)c1cccs1: 0.0
- CC(=O)CC(=C=O)Cc1cccs1: 2.2
- C[S@](=O)CC(=C=O)c1ccccc1: 12.8
- C[S@](=O)CC#COc1ccccc1: 51.1